Isomers (computed, gas phase, 298.15 K)

**C8H15NO3 (±2 kJ/mol)**

isomer: enthalpy above the lowest of these (kJ/mol)
CC(=O)O[C@H]1CO[C@@H](N(C)C)C1: 0.0
CC(=O)O[C@H]1C[C@H](N(C)C)CO1: 0.8
COCC(=O)CCC(=O)N(C)C: 15.3
COC(=O)[C@H]1CO[C@H](N(C)C)C1: 19.1
COC(=O)[C@H]1C[C@H](N(C)C)CO1: 45.9
CC(C)(C)[C@H]1CO[C@H](ON=O)C1: 209.6
CC(C)(C)[C@H]1CO[C@H]([N+](=O)[O-])C1: 218.1
CC(C)(C)[C@H]1C[C@@H]([N+](=O)[O-])CO1: 221.9

**C16H21N3OS2 (±4 kJ/mol)**

C[C@H](c1ccc2c(c1)CCN2)[C@H]1N[C@@H]2SCC[C@]2(C(N)=O)S1: 0.0
Cc1cc(C(=O)N[C@H]2C[C@@H]3CS[C@@H]4CCN[C@]34CS2)ccn1: 16.8

**C10H11ClO2 (±1 kJ/mol)**

C=C[C@H](OC/C=C\Cl)c1ccco1: 0.0
C=C[C@H](OC/C=C/Cl)c1ccco1: 2.1

**C17H25N3 (±1.3 kJ/mol)**

C#CC[C@](CC)(CN)c1ccc(C)c2c1[C@H](NN)CC2: 0.0
C#CC[C@](CC)(CN)c1ccc(C)c2c1[C@@H](NN)CC2: 0.9

**C13H15NO (±3 kJ/mol)**

CC(C)(C)c1cccc2cc(C=O)[nH]c12: 0.0
CC(C)(C)c1nc(-c2ccccc2)co1: 20.3
C=CN1C[C@H](Cc2ccccc2)CC1=O: 24.2
COc1cccc2ccc(N(C)C)cc12: 83.8
COc1ccc2cccc(N(C)C)c2c1: 87.9
C=C/C=C(/C(=O)CC)c1ccc(N)cc1: 103.5
Cc1ccc(-c2cc(C(C)C)on2)cc1: 120.1
CC(C)(C)c1cc(-c2ccccc2)on1: 121.3
C#Cc1cccc(NC(=O)CC(C)C)c1: 129.6
CC(C)c1cc(Cc2ccccc2)on1: 135.7
N#C[C@H](CC1CCC1)Oc1ccccc1: 174.7
CC(=O)C/C=C(/c1ccncc1)C1CC1: 176.7

**C17H24N2S2 (±1.3 kJ/mol)**

c1ccc(SC/N=N/[C@H]2CCCC[C@H]3SCC[C@H]3C2)cc1: 0.0
c1ccc(SC/N=N/[C@H]2CCCC[C@@H]3SCC[C@H]3C2)cc1: 1.7
c1ccc(SC/N=N/[C@H]2CCCC[C@@H]3SCC[C@@H]3C2)cc1: 2.6
c1ccc(SC/N=N/[C@H]2CCCC[C@H]3SCC[C@@H]3C2)cc1: 9.1